Computed conformers (gas phase, atoms numbered as in the SMILES, hydrogens last, machine-learned potential, ±0.4 kJ/mol):

C#CCOC(=O)NCF

| conformer | shape | relative energy (kJ/mol) |
| --- | --- | --- |
| 1 | C2-C3-O4-C5 -179°; C3-O4-C5-O6 0°; O4-C5-N7-C8 -168°; C5-N7-C8-F9 85° | 0.00 |
| 2 | C2-C3-O4-C5 -83°; C3-O4-C5-O6 -5°; O4-C5-N7-C8 167°; C5-N7-C8-F9 -86° | 0.04 |
| 3 | C2-C3-O4-C5 178°; C3-O4-C5-O6 -1°; O4-C5-N7-C8 -15°; C5-N7-C8-F9 -79° | 4.41 |
| 4 | C2-C3-O4-C5 83°; C3-O4-C5-O6 3°; O4-C5-N7-C8 -14°; C5-N7-C8-F9 -77° | 4.66 |
| 5 | C2-C3-O4-C5 -82°; C3-O4-C5-O6 -5°; O4-C5-N7-C8 -17°; C5-N7-C8-F9 -78° | 5.84 |

C#CCOC(=O)NCN(C)C

| conformer | shape | relative energy (kJ/mol) |
| --- | --- | --- |
| 1 | C2-C3-O4-C5 -178°; C3-O4-C5-O6 0°; O4-C5-N7-C8 -177°; C5-N7-C8-N9 96°; N7-C8-N9-C10 -63° | 0.00 |
| 2 | C2-C3-O4-C5 -179°; C3-O4-C5-O6 1°; O4-C5-N7-C8 -172°; C5-N7-C8-N9 104°; N7-C8-N9-C10 168° | 2.36 |
| 3 | C2-C3-O4-C5 83°; C3-O4-C5-O6 6°; O4-C5-N7-C8 -172°; C5-N7-C8-N9 104°; N7-C8-N9-C10 -69° | 2.65 |
| 4 | C2-C3-O4-C5 -177°; C3-O4-C5-O6 -1°; O4-C5-N7-C8 -9°; C5-N7-C8-N9 -92°; N7-C8-N9-C10 65° | 5.41 |
| 5 | C2-C3-O4-C5 -86°; C3-O4-C5-O6 -8°; O4-C5-N7-C8 -15°; C5-N7-C8-N9 -89°; N7-C8-N9-C10 64° | 5.45 |

C#CCOC(=O)NCO

| conformer | shape | relative energy (kJ/mol) |
| --- | --- | --- |
| 1 | C2-C3-O4-C5 -81°; C3-O4-C5-O6 -6°; O4-C5-N7-C8 -171°; C5-N7-C8-O9 66°; N7-C8-O9-H16 -70° | 0.00 |
| 2 | C2-C3-O4-C5 175°; C3-O4-C5-O6 0°; O4-C5-N7-C8 170°; C5-N7-C8-O9 -65°; N7-C8-O9-H16 71° | 0.42 |
| 3 | C2-C3-O4-C5 -83°; C3-O4-C5-O6 -5°; O4-C5-N7-C8 170°; C5-N7-C8-O9 -65°; N7-C8-O9-H16 71° | 0.59 |
| 4 | C2-C3-O4-C5 91°; C3-O4-C5-O6 6°; O4-C5-N7-C8 16°; C5-N7-C8-O9 67°; N7-C8-O9-H16 -71° | 8.06 |